Dissociation curves of CN(C)CN and N-methylacetamide, CNC(C)=O, N···H, calculated (gas phase, molecules kept rigid in the shapes that they have in contact, zero with the same shapes far apart, ±0.4 kJ/mol):

| distance (Å) | interaction energy (kJ/mol) |
| --- | --- |
| 1.64 | -20 |
| 1.84 | -38 |
| 2.04 | -42 |
| 2.24 | -40 |
| 2.44 | -35 |
| 2.74 | -27 |
| 3.04 | -20 |
| 3.54 | -12 |
| 4.04 | -7 |
| 5.04 | -3 |
| 6.04 | -1 |
| 8.04 | 0 |